Conformers of O=C1CCC[C@H]1c1ccncc1 (calculated, gas phase, atoms numbered as in the SMILES, hydrogens last, ±0.1 kcal/mol):

conformer: shape; energy above the lowest (kcal/mol)
- 1: C5-C6-C7-C8 0°; 0.00
- 2: C5-C6-C7-C8 -176°; 0.44
- 3: C5-C6-C7-C8 114°; 1.12